## Enthalpies of homolysis (computed, gas phase, 298.15 K, ±0.6 kcal/mol)

### CC(=O)OCNS(=O)(=O)CC(C)(C)C

{"bond": "N-H", "radicals_formed": "CC(=O)OC[N]S(=O)(=O)CC(C)(C)C + [H]", "enthalpy_of_homolysis_kcal_per_mol": 106.3}
{"bond": "C-H", "radicals_formed": "[CH2]C(C)(C)CS(=O)(=O)NCOC(C)=O + [H]", "enthalpy_of_homolysis_kcal_per_mol": 102.9}
{"bond": "C-O", "radicals_formed": "C[C]=O + CC(C)(C)CS(=O)(=O)NC[O]", "enthalpy_of_homolysis_kcal_per_mol": 100.6}
{"bond": "C-H", "radicals_formed": "CC(=O)O[CH]NS(=O)(=O)CC(C)(C)C + [H]", "enthalpy_of_homolysis_kcal_per_mol": 100.0}
{"bond": "C-H", "radicals_formed": "CC(=O)OCNS(=O)(=O)[CH]C(C)(C)C + [H]", "enthalpy_of_homolysis_kcal_per_mol": 99.9}
{"bond": "C-H", "radicals_formed": "[CH2]C(=O)OCNS(=O)(=O)CC(C)(C)C + [H]", "enthalpy_of_homolysis_kcal_per_mol": 98.5}
{"bond": "C-C", "radicals_formed": "[CH3] + CC(C)(C)CS(=O)(=O)NCO[C]=O", "enthalpy_of_homolysis_kcal_per_mol": 95.2}
{"bond": "C-N", "radicals_formed": "[CH2]OC(C)=O + CC(C)(C)CS([NH])(=O)=O", "enthalpy_of_homolysis_kcal_per_mol": 92.5}
{"bond": "C-O", "radicals_formed": "CC([O])=O + [CH2]NS(=O)(=O)CC(C)(C)C", "enthalpy_of_homolysis_kcal_per_mol": 88.5}
{"bond": "C-C", "radicals_formed": "[CH2]S(=O)(=O)NCOC(C)=O + C[C](C)C", "enthalpy_of_homolysis_kcal_per_mol": 88.2}
{"bond": "C-C", "radicals_formed": "C[C](C)CS(=O)(=O)NCOC(C)=O + [CH3]", "enthalpy_of_homolysis_kcal_per_mol": 85.2}
{"bond": "N-S", "radicals_formed": "CC(=O)OC[NH] + CC(C)(C)C[S](=O)=O", "enthalpy_of_homolysis_kcal_per_mol": 76.4}
{"bond": "C-S", "radicals_formed": "CC(=O)OCN[S](=O)=O + [CH2]C(C)(C)C", "enthalpy_of_homolysis_kcal_per_mol": 74.6}

### CC(=O)OCNS(=O)(=O)CC(C)C

{"bond": "N-H", "radicals_formed": "CC(=O)OC[N]S(=O)(=O)CC(C)C + [H]", "enthalpy_of_homolysis_kcal_per_mol": 105.2}
{"bond": "C-H", "radicals_formed": "[CH2]C(C)CS(=O)(=O)NCOC(C)=O + [H]", "enthalpy_of_homolysis_kcal_per_mol": 101.9}
{"bond": "C-O", "radicals_formed": "C[C]=O + CC(C)CS(=O)(=O)NC[O]", "enthalpy_of_homolysis_kcal_per_mol": 100.1}
{"bond": "C-H", "radicals_formed": "CC(=O)O[CH]NS(=O)(=O)CC(C)C + [H]", "enthalpy_of_homolysis_kcal_per_mol": 99.3}
{"bond": "C-H", "radicals_formed": "[CH2]C(=O)OCNS(=O)(=O)CC(C)C + [H]", "enthalpy_of_homolysis_kcal_per_mol": 98.6}
{"bond": "C-H", "radicals_formed": "CC(=O)OCNS(=O)(=O)[CH]C(C)C + [H]", "enthalpy_of_homolysis_kcal_per_mol": 98.3}
{"bond": "C-C", "radicals_formed": "[CH3] + CC(C)CS(=O)(=O)NCO[C]=O", "enthalpy_of_homolysis_kcal_per_mol": 95.3}
{"bond": "C-H", "radicals_formed": "C[C](C)CS(=O)(=O)NCOC(C)=O + [H]", "enthalpy_of_homolysis_kcal_per_mol": 95.1}
{"bond": "C-N", "radicals_formed": "[CH2]OC(C)=O + CC(C)CS([NH])(=O)=O", "enthalpy_of_homolysis_kcal_per_mol": 91.6}
{"bond": "C-C", "radicals_formed": "[CH2]S(=O)(=O)NCOC(C)=O + C[CH]C", "enthalpy_of_homolysis_kcal_per_mol": 89.5}
{"bond": "C-O", "radicals_formed": "CC([O])=O + [CH2]NS(=O)(=O)CC(C)C", "enthalpy_of_homolysis_kcal_per_mol": 87.8}
{"bond": "C-C", "radicals_formed": "C[CH]CS(=O)(=O)NCOC(C)=O + [CH3]", "enthalpy_of_homolysis_kcal_per_mol": 86.3}
{"bond": "N-S", "radicals_formed": "CC(=O)OC[NH] + CC(C)C[S](=O)=O", "enthalpy_of_homolysis_kcal_per_mol": 75.7}
{"bond": "C-S", "radicals_formed": "CC(=O)OCN[S](=O)=O + [CH2]C(C)C", "enthalpy_of_homolysis_kcal_per_mol": 74.5}

### CC(=O)OCNS(=O)(=O)CC(F)(F)F

{"bond": "C-F", "radicals_formed": "CC(=O)OCNS(=O)(=O)C[C](F)F + [F]", "enthalpy_of_homolysis_kcal_per_mol": 124.2}
{"bond": "N-H", "radicals_formed": "CC(=O)OC[N]S(=O)(=O)CC(F)(F)F + [H]", "enthalpy_of_homolysis_kcal_per_mol": 105.6}
{"bond": "C-H", "radicals_formed": "CC(=O)OCNS(=O)(=O)[CH]C(F)(F)F + [H]", "enthalpy_of_homolysis_kcal_per_mol": 102.4}
{"bond": "C-O", "radicals_formed": "C[C]=O + [O]CNS(=O)(=O)CC(F)(F)F", "enthalpy_of_homolysis_kcal_per_mol": 98.7}
{"bond": "C-H", "radicals_formed": "[CH2]C(=O)OCNS(=O)(=O)CC(F)(F)F + [H]", "enthalpy_of_homolysis_kcal_per_mol": 98.7}
{"bond": "C-H", "radicals_formed": "CC(=O)O[CH]NS(=O)(=O)CC(F)(F)F + [H]", "enthalpy_of_homolysis_kcal_per_mol": 98.4}
{"bond": "C-C", "radicals_formed": "[CH3] + O=[C]OCNS(=O)(=O)CC(F)(F)F", "enthalpy_of_homolysis_kcal_per_mol": 95.0}
{"bond": "C-C", "radicals_formed": "[CH2]S(=O)(=O)NCOC(C)=O + F[C](F)F", "enthalpy_of_homolysis_kcal_per_mol": 94.7}
{"bond": "C-N", "radicals_formed": "[CH2]OC(C)=O + [NH]S(=O)(=O)CC(F)(F)F", "enthalpy_of_homolysis_kcal_per_mol": 92.7}
{"bond": "C-O", "radicals_formed": "CC([O])=O + [CH2]NS(=O)(=O)CC(F)(F)F", "enthalpy_of_homolysis_kcal_per_mol": 86.6}
{"bond": "N-S", "radicals_formed": "CC(=O)OC[NH] + O=[S](=O)CC(F)(F)F", "enthalpy_of_homolysis_kcal_per_mol": 77.4}
{"bond": "C-S", "radicals_formed": "CC(=O)OCN[S](=O)=O + [CH2]C(F)(F)F", "enthalpy_of_homolysis_kcal_per_mol": 69.4}

### CC(=O)OCNS(=O)(=O)CC(N)=O

{"bond": "N-H", "radicals_formed": "CC(=O)OCNS(=O)(=O)CC([NH])=O + [H]", "enthalpy_of_homolysis_kcal_per_mol": 115.1}
{"bond": "N-H", "radicals_formed": "CC(=O)OC[N]S(=O)(=O)CC(N)=O + [H]", "enthalpy_of_homolysis_kcal_per_mol": 107.8}
{"bond": "C-N", "radicals_formed": "CC(=O)OCNS(=O)(=O)C[C]=O + [NH2]", "enthalpy_of_homolysis_kcal_per_mol": 103.7}
{"bond": "C-O", "radicals_formed": "C[C]=O + NC(=O)CS(=O)(=O)NC[O]", "enthalpy_of_homolysis_kcal_per_mol": 100.8}
{"bond": "C-H", "radicals_formed": "[CH2]C(=O)OCNS(=O)(=O)CC(N)=O + [H]", "enthalpy_of_homolysis_kcal_per_mol": 99.5}
{"bond": "C-H", "radicals_formed": "CC(=O)OCNS(=O)(=O)[CH]C(N)=O + [H]", "enthalpy_of_homolysis_kcal_per_mol": 99.5}
{"bond": "C-H", "radicals_formed": "CC(=O)O[CH]NS(=O)(=O)CC(N)=O + [H]", "enthalpy_of_homolysis_kcal_per_mol": 99.2}
{"bond": "C-C", "radicals_formed": "[CH3] + NC(=O)CS(=O)(=O)NCO[C]=O", "enthalpy_of_homolysis_kcal_per_mol": 97.7}
{"bond": "C-N", "radicals_formed": "[CH2]OC(C)=O + [NH]S(=O)(=O)CC(N)=O", "enthalpy_of_homolysis_kcal_per_mol": 95.3}
{"bond": "C-C", "radicals_formed": "[CH2]S(=O)(=O)NCOC(C)=O + N[C]=O", "enthalpy_of_homolysis_kcal_per_mol": 89.4}
{"bond": "C-O", "radicals_formed": "CC([O])=O + [CH2]NS(=O)(=O)CC(N)=O", "enthalpy_of_homolysis_kcal_per_mol": 88.9}
{"bond": "N-S", "radicals_formed": "CC(=O)OC[NH] + NC(=O)C[S](=O)=O", "enthalpy_of_homolysis_kcal_per_mol": 79.2}
{"bond": "C-S", "radicals_formed": "CC(=O)OCN[S](=O)=O + [CH2]C(N)=O", "enthalpy_of_homolysis_kcal_per_mol": 71.7}

### CC(=O)OCNS(=O)(=O)CCO

{"bond": "N-H", "radicals_formed": "CC(=O)OC[N]S(=O)(=O)CCO + [H]", "enthalpy_of_homolysis_kcal_per_mol": 108.6}
{"bond": "O-H", "radicals_formed": "CC(=O)OCNS(=O)(=O)CC[O] + [H]", "enthalpy_of_homolysis_kcal_per_mol": 108.5}
{"bond": "C-O", "radicals_formed": "C[C]=O + [O]CNS(=O)(=O)CCO", "enthalpy_of_homolysis_kcal_per_mol": 101.0}
{"bond": "C-H", "radicals_formed": "CC(=O)OCNS(=O)(=O)[CH]CO + [H]", "enthalpy_of_homolysis_kcal_per_mol": 100.6}
{"bond": "C-H", "radicals_formed": "CC(=O)O[CH]NS(=O)(=O)CCO + [H]", "enthalpy_of_homolysis_kcal_per_mol": 99.3}
{"bond": "C-H", "radicals_formed": "[CH2]C(=O)OCNS(=O)(=O)CCO + [H]", "enthalpy_of_homolysis_kcal_per_mol": 98.5}
{"bond": "C-C", "radicals_formed": "[CH3] + O=[C]OCNS(=O)(=O)CCO", "enthalpy_of_homolysis_kcal_per_mol": 95.7}
{"bond": "C-O", "radicals_formed": "[CH2]CS(=O)(=O)NCOC(C)=O + [OH]", "enthalpy_of_homolysis_kcal_per_mol": 94.3}
{"bond": "C-H", "radicals_formed": "CC(=O)OCNS(=O)(=O)C[CH]O + [H]", "enthalpy_of_homolysis_kcal_per_mol": 94.2}
{"bond": "C-N", "radicals_formed": "[CH2]OC(C)=O + [NH]S(=O)(=O)CCO", "enthalpy_of_homolysis_kcal_per_mol": 92.4}
{"bond": "C-C", "radicals_formed": "[CH2]S(=O)(=O)NCOC(C)=O + [CH2]O", "enthalpy_of_homolysis_kcal_per_mol": 90.4}
{"bond": "C-O", "radicals_formed": "CC([O])=O + [CH2]NS(=O)(=O)CCO", "enthalpy_of_homolysis_kcal_per_mol": 88.7}
{"bond": "N-S", "radicals_formed": "CC(=O)OC[NH] + O=[S](=O)CCO", "enthalpy_of_homolysis_kcal_per_mol": 77.4}
{"bond": "C-S", "radicals_formed": "CC(=O)OCN[S](=O)=O + [CH2]CO", "enthalpy_of_homolysis_kcal_per_mol": 76.8}

### CC(=O)OCNS(=O)(=O)CCc1ccccc1

{"bond": "C-H", "radicals_formed": "CC(=O)OCNS(=O)(=O)CCc1[c]cccc1 + [H]", "enthalpy_of_homolysis_kcal_per_mol": 113.1}
{"bond": "C-H", "radicals_formed": "CC(=O)OCNS(=O)(=O)CCc1cc[c]cc1 + [H]", "enthalpy_of_homolysis_kcal_per_mol": 113.0}
{"bond": "C-H", "radicals_formed": "CC(=O)OCNS(=O)(=O)CCc1c[c]ccc1 + [H]", "enthalpy_of_homolysis_kcal_per_mol": 110.0}
{"bond": "N-H", "radicals_formed": "CC(=O)OC[N]S(=O)(=O)CCc1ccccc1 + [H]", "enthalpy_of_homolysis_kcal_per_mol": 104.0}
{"bond": "C-C", "radicals_formed": "[CH2]CS(=O)(=O)NCOC(C)=O + [c]1ccccc1", "enthalpy_of_homolysis_kcal_per_mol": 101.6}
{"bond": "C-H", "radicals_formed": "CC(=O)O[CH]NS(=O)(=O)CCc1ccccc1 + [H]", "enthalpy_of_homolysis_kcal_per_mol": 100.3}
{"bond": "C-H", "radicals_formed": "[CH2]C(=O)OCNS(=O)(=O)CCc1ccccc1 + [H]", "enthalpy_of_homolysis_kcal_per_mol": 98.3}
{"bond": "C-H", "radicals_formed": "CC(=O)OCNS(=O)(=O)[CH]Cc1ccccc1 + [H]", "enthalpy_of_homolysis_kcal_per_mol": 98.1}
{"bond": "C-O", "radicals_formed": "C[C]=O + [O]CNS(=O)(=O)CCc1ccccc1", "enthalpy_of_homolysis_kcal_per_mol": 98.0}
{"bond": "C-C", "radicals_formed": "[CH3] + O=[C]OCNS(=O)(=O)CCc1ccccc1", "enthalpy_of_homolysis_kcal_per_mol": 95.7}
{"bond": "C-N", "radicals_formed": "[CH2]OC(C)=O + [NH]S(=O)(=O)CCc1ccccc1", "enthalpy_of_homolysis_kcal_per_mol": 92.0}
{"bond": "C-H", "radicals_formed": "CC(=O)OCNS(=O)(=O)C[CH]c1ccccc1 + [H]", "enthalpy_of_homolysis_kcal_per_mol": 87.0}
{"bond": "C-O", "radicals_formed": "CC([O])=O + [CH2]NS(=O)(=O)CCc1ccccc1", "enthalpy_of_homolysis_kcal_per_mol": 86.0}
{"bond": "C-C", "radicals_formed": "[CH2]S(=O)(=O)NCOC(C)=O + [CH2]c1ccccc1", "enthalpy_of_homolysis_kcal_per_mol": 80.0}
{"bond": "N-S", "radicals_formed": "CC(=O)OC[NH] + O=[S](=O)CCc1ccccc1", "enthalpy_of_homolysis_kcal_per_mol": 76.4}
{"bond": "C-S", "radicals_formed": "CC(=O)OCN[S](=O)=O + [CH2]Cc1ccccc1", "enthalpy_of_homolysis_kcal_per_mol": 75.7}